Geometry, computed (isolated molecules, Å, at the energy minimum):

O=CC(=O)C(=O)c1cccs1, C7H4O3S:

Rotational constants (GHz): 2.043, 0.626, 0.543

15
O=CC(=O)C(=O)c1cccs1
H -0.4267 0.2674 -4.0385
C -0.1285 -0.1515 1.9779
H 0.8249 -1.5230 -0.2955
C -0.3092 0.0904 -2.9822
O -0.1961 -1.3538 2.0691
C 0.4136 -0.9069 -2.3789
S -1.0714 1.1213 -1.8605
O -1.4562 1.5663 1.1138
C 0.5415 0.6542 3.0853
C -0.7238 0.6426 0.8171
C 0.3469 -0.8306 -0.9705
H 0.5826 0.1408 4.0587
O 1.0652 1.7146 2.8687
H 0.9646 -1.6575 -2.9225
C -0.4274 0.2258 -0.5420

N#C[C@H](c1ccccc1)C1CCC1, C12H13N:

Rotational constants (GHz): 1.450, 0.528, 0.474

26
N#C[C@H](c1ccccc1)C1CCC1
C 0.3529 -1.1487 0.3012
C -0.2730 -2.2176 -0.3387
C 1.8282 -2.9031 -1.2947
C 1.7237 -0.9667 0.1391
H -1.9321 2.9812 -1.2576
C 0.4596 -3.0916 -1.1323
C 2.4573 -1.8409 -0.6564
H 0.6861 2.1411 0.0958
H -1.5003 2.3638 1.7130
C -0.4955 -0.1702 1.0872
C 0.2738 0.4775 2.1547
H -1.6984 0.3596 -0.5902
H -0.0359 -3.9197 -1.6189
H -1.3103 -0.7160 1.5695
H 2.2217 -0.1497 0.6443
N 0.8850 1.0199 2.9733
C -1.8926 2.0758 0.7375
H 3.5215 -1.6926 -0.7725
C -0.1666 1.8999 -0.5401
H 2.4003 -3.5829 -1.9096
H -0.9915 3.9657 -0.1214
H -1.3378 -2.3683 -0.2117
H 0.1857 1.6606 -1.5402
C -1.2871 2.9528 -0.3812
C -1.1000 0.8867 0.1545
H -2.9747 1.9834 0.7953

C=C(CO/C=C\CO)c1ccc(C#N)cc1, C13H13NO2:

Rotational constants (GHz): 0.814, 0.391, 0.313

29
C=C(CO/C=C\CO)c1ccc(C#N)cc1
H -0.4918 -2.1214 2.5009
H -2.9190 -2.2618 -0.8890
C -0.3777 1.8989 -1.5424
H 2.2959 0.1676 -2.7121
H -0.4053 -1.2009 -1.5334
H -2.3531 -0.6737 -0.3627
H -0.7803 1.3937 2.6809
O -1.1958 -1.7009 -1.7544
H -0.1309 -0.0250 3.5113
N 0.3621 1.9832 -4.9678
H -1.1848 2.5235 -1.8956
C 2.0942 0.2552 2.2912
C 0.4432 1.7159 -3.8440
C 1.5894 0.5731 -2.0029
C -1.0304 -1.6545 1.6820
H 2.4727 -0.3967 -0.3174
C -0.3557 0.4022 2.5299
C 1.6900 0.2680 -0.6545
C 0.5540 1.3961 -2.4507
O -1.3763 -0.3461 1.8836
H 2.1587 -0.0061 3.3383
H -1.0944 -3.3591 0.5110
C 0.9076 0.4671 1.7116
C -1.3627 -2.3134 0.5733
H 3.0222 0.3618 1.7480
C -2.0380 -1.6894 -0.6055
C 0.7769 0.7831 0.2728
H -1.0036 1.9725 0.4935
C -0.2672 1.5868 -0.1959

CO[C@H]1[C@H](CCO)C[C@@H](CS[C@@H]2CC[C@H]3CCC[C@H]32)N1C(=O)O, C17H29NO4S:

Rotational constants (GHz): 0.486, 0.114, 0.103

52
CO[C@H]1[C@H](CCO)C[C@@H](CS[C@@H]2CC[C@H]3CCC[C@H]32)N1C(=O)O
H 0.9700 0.9236 -1.7180
H 1.3433 2.8419 -5.0978
C -4.7651 -1.5439 2.7613
C -2.6089 -0.8449 1.5562
N -0.5681 -1.8678 0.9984
H 3.4182 1.1910 0.0648
C 3.4280 2.3296 -2.4695
C -2.0053 -0.1645 0.3285
C 3.6304 0.8598 -2.0671
H -1.0775 -0.8582 3.9416
C 1.6038 1.5075 -1.0437
H 0.1133 2.9935 -2.7141
H 4.6822 0.5878 -1.9891
H -3.5502 -2.9717 3.2658
H -5.8478 -1.4765 2.6675
H 2.2488 3.5651 -1.0716
H 3.5336 3.5535 -4.2574
H -2.4614 -0.5720 -0.5762
H -2.1492 0.9145 0.3242
C 0.3635 -2.7894 0.6558
C 0.3392 0.4142 1.1884
C 2.0883 2.7612 -1.7917
C 1.1618 3.1970 -2.9339
H -2.3437 -2.9806 1.1710
C -0.5279 -0.5419 0.3753
H -4.5636 -0.0439 1.2606
H -2.3706 -0.2464 2.4405
H 4.2591 2.9272 -2.0958
O -4.4819 -2.9033 3.0251
C -4.1198 -1.0179 1.4864
H 3.7727 1.8380 -4.5797
O 0.0681 -4.0135 1.1409
H -4.3745 -1.6863 0.6595
H -0.1391 0.6468 2.1417
H 1.2609 4.2704 -3.1064
C 1.6970 2.4395 -4.1500
S 0.6188 2.0070 0.3881
C -1.8246 -2.1610 1.6685
H 1.3909 1.3912 -4.1029
H 0.7885 -4.5817 0.8464
H 1.2977 -0.0587 1.4007
C 2.8709 0.7109 -0.7509
O -1.6739 -2.6261 2.9975
O 1.3572 -2.5561 -0.0005
C 3.2120 2.5496 -3.9731
H 0.2359 -1.9396 3.4282
H -0.8077 -2.3886 4.7923
H -0.0961 -0.6515 -0.6173
H 3.1791 0.2058 -2.8184
H 2.6740 -0.3259 -0.4804
C -0.7795 -1.9021 3.8226
H -4.4710 -0.9124 3.6081